# Computed conformers of COC[C@@H]1CC[C@H]1[C@H]1CO1 (gas phase, atoms numbered as in the SMILES, hydrogens last, from a machine-learned potential, ±0.1 kcal/mol)

conformer,shape,energy above the lowest (kcal/mol)
1,C1-O2-C3-C4 180°; O2-C3-C4-C5 54°; C6-C7-C8-C9 -28°,0.00
2,C1-O2-C3-C4 -179°; O2-C3-C4-C5 169°; C6-C7-C8-C9 -32°,0.03
3,C1-O2-C3-C4 -179°; O2-C3-C4-C5 173°; C6-C7-C8-C9 -158°,0.83
4,C1-O2-C3-C4 -180°; O2-C3-C4-C5 -69°; C6-C7-C8-C9 -29°,0.85
5,C1-O2-C3-C4 177°; O2-C3-C4-C5 51°; C6-C7-C8-C9 74°,1.23